Isomers of C11H22N2O3S (calculated, gas phase, 298.15 K, ±0.3 kcal/mol):

isomer	enthalpy above the lowest of these (kcal/mol)
CO[C@H]1CCC[C@H]2[C@H]1N[C@H](S(N)(=O)=O)C[C@H]2C	0.0
CO[C@H]1CCC[C@@H]2[C@H]1N[C@@H](S(N)(=O)=O)C[C@H]2C	1.6
CO[C@H]1CCC[C@H]2[C@@H]1N[C@H](S(N)(=O)=O)C[C@H]2C	3.0
CO[C@H]1CCC[C@H]2[C@H]1N[C@@H](S(N)(=O)=O)C[C@H]2C	4.3